Calculated geometry of O=C(Nc1ccccc1)c1cocn1, C10H8N2O2 (gas phase, Å, at the energy minimum):

22
O=C(Nc1ccccc1)c1cocn1
O -1.848 1.209 -0.293
C -1.299 0.172 -0.618
N -0.078 -0.259 -0.204
C 0.821 0.367 0.674
C 2.017 -0.306 0.939
C 2.955 0.246 1.797
C 2.712 1.476 2.401
C 1.522 2.141 2.133
C 0.570 1.601 1.274
C -1.941 -0.782 -1.550
C -3.148 -0.669 -2.146
O -3.337 -1.773 -2.921
C -2.215 -2.504 -2.745
N -1.349 -1.978 -1.950
H 0.203 -1.149 -0.587
H 2.206 -1.263 0.470
H 3.875 -0.285 1.993
H 3.441 1.908 3.071
H 1.323 3.097 2.596
H -0.352 2.117 1.067
H -3.926 0.069 -2.125
H -2.152 -3.436 -3.277

Rotational constants (GHz): 2.388, 0.326, 0.287